Computed isomers (isolated molecules, 298.15 K, ±1.1 kJ/mol)

C6H8O3:

isomer,relative enthalpy (kJ/mol)
CC(=O)O/C=C\CC=O,0.0
CC(=O)O/C=C/CC=O,2.3

C14H12OS:

isomer,relative enthalpy (kJ/mol)
C(=C\[C@@H]1CO1)/c1cccc(-c2cccs2)c1,0.0
C(=C/[C@@H]1CO1)/c1cccc(-c2cccs2)c1,7.0

C5H7F2P:

isomer,relative enthalpy (kJ/mol)
C#CC[P@@H]CC(F)F,0.0
C#CCC[P@@H]C(F)F,34.4